# Bond lengths and angles, computed (gas phase, atoms numbered as in the SMILES, hydrogens last)

## O=C(CC(F)F)Nc1cccc2[nH]c(F)cc12

bond: length (Å)
- O1=C2: 1.216
- C2-C3: 1.517
- C3-C4: 1.506
- C4-F5: 1.360
- C4-F6: 1.358
- C2-N7: 1.362
- N7-C8: 1.406
- C8:C9: 1.387
- C9:C10: 1.404
- C10:C11: 1.383
- C11:C12: 1.392
- C12:N13: 1.382
- N13:C14: 1.362
- C14-F15: 1.321
- C14:C16: 1.357
- C16:C17: 1.440
- C17:C8: 1.405
- C17:C12: 1.407
- C3-H18: 1.089
- C3-H19: 1.089
- C4-H20: 1.087
- N7-H21: 1.004
- C9-H22: 1.076
- C10-H23: 1.080
- C11-H24: 1.080
- N13-H25: 1.002
- C16-H26: 1.075

angle: value (degrees)
- O1-C2-C3: 120.4
- O1-C2-N7: 125.0
- C3-C2-N7: 114.6
- C2-C3-C4: 109.6
- C3-C4-F5: 109.5
- C3-C4-F6: 109.6
- F5-C4-F6: 107.0
- C2-N7-C8: 128.5
- N7-C8-C9: 124.3
- N7-C8-C17: 116.7
- C9-C8-C17: 119.0
- C8-C9-C10: 120.2
- C9-C10-C11: 122.3
- C10-C11-C12: 116.6

## C=C[C@H](OC/C=C/C#N)c1cccs1

bond: length (Å)
- C1=C2: 1.330
- C2-C3: 1.503
- C3-O4: 1.424
- O4-C5: 1.407
- C5-C6: 1.488
- C6=C7: 1.336
- C7-C8: 1.429
- C8#N9: 1.158
- C3-C10: 1.498
- C10:C11: 1.367
- C11:C12: 1.423
- C12:C13: 1.365
- C13:S14: 1.712
- S14:C10: 1.720
- C1-H15: 1.080
- C1-H16: 1.081
- C2-H17: 1.083
- C3-H18: 1.099
- C5-H19: 1.097
- C5-H20: 1.098
- C6-H21: 1.083
- C7-H22: 1.080
- C11-H23: 1.080
- C12-H24: 1.079
- C13-H25: 1.077

angle: value (degrees)
- C1-C2-C3: 125.1
- C2-C3-O4: 106.0
- C2-C3-C10: 114.6
- O4-C3-C10: 111.5
- C3-O4-C5: 112.7
- O4-C5-C6: 109.9
- C5-C6-C7: 123.6
- C6-C7-C8: 121.4
- C7-C8-N9: 179.3
- C3-C10-C11: 128.0
- C3-C10-S14: 120.8
- C11-C10-S14: 111.2
- C10-C11-C12: 112.9
- C11-C12-C13: 112.1

## C=C[C@H](OC/C=C\C#N)c1cccs1

bond: length (Å)
- C1=C2: 1.330
- C2-C3: 1.500
- C3-O4: 1.424
- O4-C5: 1.417
- C5-C6: 1.498
- C6=C7: 1.338
- C7-C8: 1.432
- C8#N9: 1.159
- C3-C10: 1.502
- C10:C11: 1.368
- C11:C12: 1.422
- C12:C13: 1.365
- C13:S14: 1.711
- S14:C10: 1.722
- C1-H15: 1.080
- C1-H16: 1.079
- C2-H17: 1.083
- C3-H18: 1.098
- C5-H19: 1.093
- C5-H20: 1.089
- C6-H21: 1.083
- C7-H22: 1.080
- C11-H23: 1.080
- C12-H24: 1.079
- C13-H25: 1.077

angle: value (degrees)
- C1-C2-C3: 124.7
- C2-C3-O4: 108.5
- C2-C3-C10: 111.8
- O4-C3-C10: 111.4
- C3-O4-C5: 113.0
- O4-C5-C6: 110.1
- C5-C6-C7: 125.5
- C6-C7-C8: 122.6
- C7-C8-N9: 178.6
- C3-C10-C11: 127.8
- C3-C10-S14: 121.0
- C11-C10-S14: 111.1
- C10-C11-C12: 112.8
- C11-C12-C13: 112.2

## C=C[C@H](N)O/C=C/CF

bond: length (Å)
- C1=C2: 1.330
- C2-C3: 1.499
- C3-N4: 1.424
- C3-O5: 1.450
- O5-C6: 1.346
- C6=C7: 1.339
- C7-C8: 1.483
- C8-F9: 1.399
- C1-H10: 1.080
- C1-H11: 1.080
- C2-H12: 1.082
- C3-H13: 1.093
- N4-H14: 1.010
- N4-H15: 1.011
- C6-H16: 1.083
- C7-H17: 1.081
- C8-H18: 1.089
- C8-H19: 1.089

angle: value (degrees)
- C1-C2-C3: 124.1
- C2-C3-N4: 112.2
- C2-C3-O5: 104.6
- N4-C3-O5: 114.1
- C3-O5-C6: 116.8
- O5-C6-C7: 129.1
- C6-C7-C8: 119.8
- C7-C8-F9: 110.4

## O=C(N[C@]1([N+](=O)[O-])CCSC[C@H](OC(F)(F)F)C1)c1ccno1

bond: length (Å)
- O1=C2: 1.214
- C2-N3: 1.364
- N3-C4: 1.426
- C4-N5: 1.561
- N5=O6: 1.219
- N5-O7: 1.214
- C4-C8: 1.543
- C8-C9: 1.519
- C9-S10: 1.829
- S10-C11: 1.801
- C11-C12: 1.515
- C12-O13: 1.456
- O13-C14: 1.341
- C14-F15: 1.338
- C14-F16: 1.317
- C14-F17: 1.338
- C12-C18: 1.520
- C2-C19: 1.479
- C19:C20: 1.354
- C20:C21: 1.418
- C21:N22: 1.309
- N22:O23: 1.389
- C18-C4: 1.531
- O23:C19: 1.346
- N3-H24: 1.008
- C8-H25: 1.088
- C8-H26: 1.086
- C9-H27: 1.088
- C9-H28: 1.087
- C11-H29: 1.088
- C11-H30: 1.089
- C12-H31: 1.089
- C18-H32: 1.091
- C18-H33: 1.088
- C20-H34: 1.073
- C21-H35: 1.077

angle: value (degrees)
- O1-C2-N3: 123.9
- O1-C2-C19: 121.4
- N3-C2-C19: 114.7
- C2-N3-C4: 120.9
- N3-C4-N5: 108.4
- N3-C4-C8: 112.7
- N3-C4-C18: 109.8
- N5-C4-C8: 107.6
- N5-C4-C18: 102.0
- C8-C4-C18: 115.7
- C4-N5-O6: 116.1
- C4-N5-O7: 117.7
- O6-N5-O7: 126.0
- C4-C8-C9: 115.6

## ON[C@]1(Cc2ccccc2)CCC[C@H]2CCSCC[C@H]21

bond: length (Å)
- O1-N2: 1.443
- N2-C3: 1.482
- C3-C4: 1.539
- C4-C5: 1.510
- C5:C6: 1.398
- C6:C7: 1.391
- C7:C8: 1.390
- C8:C9: 1.390
- C9:C10: 1.391
- C3-C11: 1.538
- C11-C12: 1.525
- C12-C13: 1.526
- C13-C14: 1.527
- C14-C15: 1.538
- C15-C16: 1.521
- C16-S17: 1.817
- S17-C18: 1.804
- C18-C19: 1.525
- C19-C20: 1.532
- C20-C3: 1.553
- C10:C5: 1.397
- C20-C14: 1.544
- O1-H21: 0.960
- N2-H22: 1.012
- C4-H23: 1.092
- C4-H24: 1.090
- C6-H25: 1.080
- C7-H26: 1.081
- C8-H27: 1.081
- C9-H28: 1.081
- C10-H29: 1.083
- C11-H30: 1.092
- C11-H31: 1.090
- C12-H32: 1.091
- C12-H33: 1.094
- C13-H34: 1.093
- C13-H35: 1.093
- C14-H36: 1.095
- C15-H37: 1.092
- C15-H38: 1.094
- C16-H39: 1.089
- C16-H40: 1.089
- C18-H41: 1.091
- C18-H42: 1.090
- C19-H43: 1.091
- C19-H44: 1.090
- C20-H45: 1.096

angle: value (degrees)
- O1-N2-C3: 109.1
- N2-C3-C4: 107.4
- N2-C3-C11: 111.5
- N2-C3-C20: 106.2
- C4-C3-C11: 108.3
- C4-C3-C20: 113.4
- C11-C3-C20: 110.1
- C3-C4-C5: 118.3
- C4-C5-C6: 122.9
- C4-C5-C10: 119.1
- C6-C5-C10: 118.0
- C5-C6-C7: 120.7
- C6-C7-C8: 120.6
- C7-C8-C9: 119.3